# Computed geometry and vibrations (isolated molecules, Å, at the energy minimum)

## CP(C)c1nnc([C@@H](O)[C@@H]2CC[C@H]3CCC[C@@H]3CCN2)[nH]1, C15H27N4OP

Vibrational wavenumbers, cm⁻¹: 23, 34, 36, 51, 80, 101, 116, 132, 160, 176, 178, 199, 211, 217, 231, 256, 259, 282, 304, 307, 325, 343, 352, 368, 385, 406, 449, 461, 486, 503, 544, 588, 624, 643, 691, 693, 730, 741, 750, 771, 789, 805, 837, 843, 859, 875, 896, 899, 914, 918, 924, 942, 961, 978, 983, 1010, 1024, 1026, 1031, 1039, 1049, 1057, 1072, 1090, 1090, 1134, 1141, 1152, 1158, 1168, 1177, 1200, 1216, 1253, 1261, 1266, 1280, 1291, 1311, 1315, 1320, 1330, 1330, 1334, 1340, 1348, 1353, 1366, 1384, 1388, 1393, 1400, 1402, 1407, 1418, 1426, 1443, 1462, 1470, 1474, 1476, 1480, 1482, 1484, 1489, 1495, 1498, 1502, 1511, 1513, 1575, 2946, 2996, 3006, 3012, 3019, 3020, 3034, 3036, 3038, 3039, 3044, 3056, 3058, 3061, 3066, 3075, 3081, 3088, 3092, 3103, 3127, 3128, 3134, 3139, 3522, 3559, 3831
Zero-point energy: 1106.8 kJ/mol
Entropy at 298.15 K (vibrations below 60 cm^-1 counted as 60): 622.5 J/(mol K)
Rotational constants (GHz): 0.349, 0.247, 0.175

48
C15H27N4OP
H -2.4892 -0.7993 -2.7295
C -2.7611 0.9341 0.8820
C 0.6185 -1.7411 -1.6453
P 2.5422 -1.6642 1.7773
H -3.9433 -0.7126 0.2425
C 3.3935 -3.2904 1.8424
C -0.1164 2.7008 2.1577
H -3.6401 0.4499 -1.0288
H 4.5927 -0.9034 0.6817
H 4.5960 -0.5896 2.4386
C -3.1705 -0.0735 -0.1876
H 4.0761 -3.4098 1.0023
H -0.1783 -1.5826 0.2764
H -2.1773 2.5687 -0.3755
H 2.6546 -4.0899 1.8244
H -2.4192 -1.8950 -0.6765
C -1.6441 -0.6623 -2.0376
C 0.6271 2.3497 0.8757
H -0.3069 0.4679 0.5806
H -0.1368 1.8308 2.8184
H -3.6785 1.4137 1.2359
C 3.9949 -0.5743 1.5296
H 0.1369 2.3582 -1.7348
H -2.3464 0.3851 1.7340
H 0.8802 0.7995 -1.4964
C -0.6275 -1.7197 -2.4619
H 3.6610 0.4477 1.3576
H -0.3259 -1.5214 -3.4928
H -2.0246 1.4227 -2.1973
N 1.8411 -1.7799 -2.1228
N -2.0802 -0.9413 -0.6635
H 1.5844 1.8544 1.0433
H -1.5497 4.0387 1.2731
C 1.9638 -1.7284 0.0508
H -2.2874 2.9302 2.4186
N 2.6980 -1.7693 -1.0427
H 0.3283 3.5271 2.7104
N 0.6449 -1.7294 -0.2917
C -1.5232 3.0132 1.6451
C -1.7680 2.0227 0.4794
H -0.6952 -3.6653 -2.6104
C -0.3676 1.4570 0.1276
O -1.3148 -2.9707 -2.3748
H 0.8192 3.2586 0.2971
H 3.9462 -3.3591 2.7792
C -0.0555 1.3471 -1.3618
C -1.1537 0.7678 -2.2556
H -0.8182 0.8269 -3.2943

## CP(C)c1nnc([C@@H](O)[C@H]2CC[C@@H]3CCC[C@@H]3CCN2)[nH]1, C15H27N4OP

Vibrational wavenumbers, cm⁻¹: 12, 30, 33, 48, 59, 82, 100, 109, 141, 157, 190, 198, 203, 211, 224, 226, 257, 272, 287, 299, 318, 338, 356, 365, 377, 396, 441, 471, 499, 511, 611, 644, 657, 693, 698, 712, 729, 734, 738, 761, 796, 812, 816, 832, 837, 855, 883, 897, 898, 923, 924, 940, 951, 977, 979, 984, 1005, 1017, 1019, 1041, 1056, 1070, 1083, 1092, 1105, 1109, 1118, 1144, 1172, 1181, 1185, 1210, 1223, 1236, 1249, 1267, 1271, 1294, 1313, 1315, 1316, 1322, 1329, 1330, 1347, 1360, 1362, 1367, 1374, 1387, 1393, 1394, 1404, 1410, 1414, 1420, 1441, 1462, 1471, 1474, 1475, 1480, 1485, 1485, 1489, 1494, 1499, 1514, 1522, 1530, 1568, 2991, 3006, 3016, 3018, 3030, 3033, 3035, 3038, 3039, 3041, 3054, 3062, 3064, 3069, 3083, 3090, 3092, 3093, 3112, 3124, 3127, 3129, 3134, 3139, 3526, 3574, 3827
Zero-point energy: 1107.3 kJ/mol
Entropy at 298.15 K (vibrations below 60 cm^-1 counted as 60): 634.2 J/(mol K)
Rotational constants (GHz): 0.722, 0.120, 0.113

48
C15H27N4OP
H -1.7927 0.5357 -1.5420
H -0.1118 1.2929 -3.0257
H 1.5840 -6.3225 3.5115
H 0.6025 -5.8665 2.1163
H -0.9517 -0.1200 -0.0382
H -4.0465 3.7606 -2.7991
H 2.1698 -0.4489 -1.6729
H 0.9101 2.6983 -0.5525
H -3.5350 4.1698 -0.5171
N 2.7652 -3.5678 0.6136
H -0.5476 3.2652 0.4764
C -2.6920 3.7522 -1.0665
C 0.9329 0.5841 -0.2510
H 4.0432 -4.3156 3.0473
P 1.6289 -3.9347 3.1682
H -3.1614 1.8642 -0.1515
H -3.6634 1.4363 -2.6275
C -0.8089 1.3175 1.4015
H -1.6181 0.8450 1.9623
O 0.1987 -1.0814 -1.7955
H -2.3791 4.1108 -3.1916
C 1.3282 -0.6799 -1.0160
C -3.0182 3.5016 -2.5535
C -2.7449 2.0063 -2.7789
C -1.7290 1.6109 -1.6988
H 0.4163 -1.9246 -2.2010
C -1.3577 2.5869 0.7371
H 1.7576 0.7823 0.4432
H 2.3710 -5.9269 1.9604
H -0.2894 2.9654 -2.5517
H 3.4140 -4.4682 4.7092
C -2.2589 2.3946 -0.4788
H 1.7886 1.8194 -1.7550
H 3.6461 -2.8689 3.9989
H -2.3868 1.7860 -3.7848
H -1.9369 3.1135 1.5023
C 1.7732 -1.7905 -0.1231
C -0.3071 1.9399 -2.1692
N -0.2398 0.2657 0.5641
C 0.8590 1.8111 -1.1785
C 1.5459 -5.6855 2.6280
H 0.5475 -1.4804 1.5314
C 3.3585 -3.8964 3.7830
N 2.6755 -2.6893 -0.4440
C 1.9156 -3.1694 1.5389
H -1.8707 4.4651 -0.9707
H -0.0529 1.6070 2.1361
N 1.2683 -2.0509 1.1055

## CP(C)c1nnc([C@@H](O)[C@H]2CC[C@@H]3CCC[C@H]3CCN2)[nH]1, C15H27N4OP

Vibrational wavenumbers, cm⁻¹: 10, 29, 39, 54, 83, 104, 111, 122, 143, 162, 192, 204, 208, 212, 229, 249, 258, 262, 286, 316, 332, 347, 355, 383, 415, 434, 449, 468, 484, 539, 549, 554, 617, 626, 673, 694, 697, 730, 742, 751, 789, 802, 837, 844, 859, 864, 892, 895, 897, 924, 932, 941, 965, 978, 993, 1014, 1019, 1024, 1033, 1049, 1062, 1072, 1080, 1103, 1121, 1122, 1131, 1146, 1157, 1166, 1187, 1204, 1216, 1257, 1267, 1278, 1291, 1293, 1310, 1316, 1318, 1330, 1331, 1336, 1342, 1349, 1356, 1358, 1367, 1382, 1393, 1395, 1402, 1411, 1418, 1427, 1462, 1463, 1470, 1474, 1477, 1480, 1484, 1486, 1489, 1494, 1498, 1506, 1514, 1514, 1582, 2981, 2997, 2999, 3009, 3012, 3023, 3035, 3035, 3036, 3039, 3039, 3043, 3045, 3059, 3070, 3083, 3089, 3093, 3102, 3105, 3128, 3130, 3136, 3140, 3502, 3589, 3726
Zero-point energy: 1106.5 kJ/mol
Entropy at 298.15 K (vibrations below 60 cm^-1 counted as 60): 626.1 J/(mol K)
Rotational constants (GHz): 0.573, 0.128, 0.120

48
C15H27N4OP
C -1.1410 -1.6963 1.6670
H 1.1431 0.4474 6.5688
H -3.2615 -1.8192 0.9130
H -1.6717 2.4336 -0.9592
N 0.6711 -1.2708 -0.6511
C 0.5946 1.2524 -4.6006
H 1.2347 -3.3992 5.2797
H -0.2300 0.9760 -5.2594
H 0.3808 3.3198 -5.3147
H 0.7029 2.1918 -1.6985
N 0.0991 -1.5420 2.1804
N -2.0410 -1.5930 2.6117
C 0.3694 0.6591 -3.1886
O -2.8564 -1.8626 0.0369
H -1.9824 0.4748 0.3253
H 1.5125 0.8809 -5.0573
C -1.3070 1.5034 -1.4030
H 0.8035 -2.1566 -1.1253
H -0.2845 0.8717 0.4072
C 1.6425 0.0107 -2.6469
H -1.4550 2.7864 -3.7332
C 1.6518 -0.3122 -1.1561
H -1.1124 -2.9394 -0.0458
C 0.5282 0.2848 5.6840
H -0.0418 -2.5012 6.1285
H 2.6345 -0.7144 -0.9012
C -0.7607 -0.9287 -0.6931
H 1.6553 -2.3837 6.6607
C -0.1321 1.8372 -2.3137
C 0.5929 2.7682 -4.4002
H -0.4510 3.9392 -2.8524
H -0.4136 -0.0973 -3.2475
C -0.4581 2.9516 -3.3130
N -1.3684 -1.3566 3.7945
H 0.9351 -1.5012 1.6164
H 2.4807 0.6926 -2.8313
P 1.2921 -1.0459 4.6809
H -2.1236 1.1210 -2.0241
H 1.5653 3.1015 -4.0288
C 0.9953 -2.4724 5.7981
C -0.0836 -1.3236 3.5185
H -1.2033 -1.0955 -1.6805
H 1.8563 -0.8992 -3.2163
C -1.0655 0.5091 -0.2655
H -0.4852 0.0195 5.9795
C -1.4649 -1.9366 0.2285
H 0.5048 1.2084 5.1085
H 1.5479 0.6066 -0.5807

## C[C@@H](C1CCCC1)[C@@H]1N[C@@H]2CCCC[C@@H]2S1, C14H25NS

Vibrational wavenumbers, cm⁻¹: 31, 44, 50, 92, 100, 143, 181, 189, 215, 226, 256, 283, 317, 340, 357, 379, 388, 418, 463, 516, 543, 575, 603, 627, 652, 667, 751, 783, 812, 825, 838, 861, 881, 882, 904, 918, 919, 930, 946, 971, 992, 1016, 1020, 1030, 1047, 1055, 1070, 1074, 1091, 1107, 1126, 1134, 1140, 1156, 1178, 1209, 1219, 1226, 1228, 1238, 1258, 1274, 1284, 1296, 1302, 1305, 1317, 1330, 1336, 1342, 1343, 1351, 1354, 1365, 1370, 1380, 1384, 1391, 1397, 1406, 1420, 1479, 1484, 1493, 1494, 1495, 1497, 1501, 1505, 1511, 1523, 1525, 2996, 3008, 3015, 3019, 3021, 3029, 3030, 3034, 3039, 3041, 3042, 3056, 3062, 3076, 3078, 3080, 3086, 3087, 3089, 3093, 3099, 3103, 3112, 3122, 3515
Zero-point energy: 986.2 kJ/mol
Entropy at 298.15 K (vibrations below 60 cm^-1 counted as 60): 522.0 J/(mol K)
Rotational constants (GHz): 1.247, 0.235, 0.229

41
C14H25NS
C 0.0310 0.6196 2.3184
C 0.3030 0.8984 4.7617
H 0.1302 1.0579 -4.9620
H 0.2002 1.7785 5.3941
H 1.1118 -0.5102 -1.3916
H -0.8600 -2.3898 -3.8890
H 0.9554 -1.2930 -5.1059
H -1.4032 -0.4188 5.1953
C -0.7473 0.8548 -3.0031
C 1.5489 1.1996 0.3965
H 1.9483 0.7734 3.3322
H 0.8545 1.9095 -0.0541
H -1.4237 1.7017 -3.1234
C -0.7943 -0.4198 3.0831
H -1.2020 -2.2550 -1.5476
H 0.6690 -2.8012 -3.1266
H 0.9173 0.1822 5.3079
C -1.4152 -0.1984 -2.1204
H 0.1366 1.2422 -2.4886
C -1.0499 0.2622 4.4223
H 1.5390 -0.5195 -3.6494
C 0.9559 1.2236 3.3985
H 1.0849 2.2956 3.2565
C -0.1579 -0.6701 0.1678
H -2.4020 -0.4457 -2.5154
C -0.3291 0.2791 -4.3519
H 2.2113 0.8185 -0.3818
H -1.8089 1.0362 4.2909
H -0.6555 1.4002 1.9723
H -1.2112 -0.0737 -4.8953
N 0.4808 -1.2045 -1.0085
C 0.7843 0.0838 1.1016
S -1.6105 0.3784 -0.4092
H -0.6093 -1.5005 0.7087
C 0.6350 -0.8834 -4.1475
H -0.1958 -1.3248 3.2338
H 2.1754 1.7373 1.1058
C -0.0230 -1.9803 -3.3173
H -1.7102 -0.7022 2.5643
C -0.5676 -1.4803 -1.9857
H 1.5036 -0.6617 1.4627